Relaxed molecules, calculated positions (bohr). Atoms in the order of the SMILES, hydrogens last

CC(C)C(O)(O)CC(=O)O

Positions:
C1 -3.070 -1.589 -3.118
C2 -0.412 -1.106 -2.114
C3 0.946 -3.609 -1.670
C4 -0.493 0.541 0.268
O5 -1.886 -0.756 2.097
O6 -1.615 2.918 -0.257
C7 2.154 1.215 1.208
C8 2.020 2.875 3.506
O9 0.612 2.544 5.275
O10 3.687 4.780 3.447
H11 -4.194 -2.612 -1.730
H12 -2.973 -2.726 -4.832
H13 -4.043 0.160 -3.602
H14 0.630 -0.007 -3.519
H15 2.928 -3.352 -1.183
H16 0.875 -4.756 -3.378
H17 0.032 -4.657 -0.151
H18 -1.635 0.133 3.677
H19 -3.400 2.631 -0.409
H20 3.213 2.164 -0.275
H21 3.152 -0.500 1.752
H22 3.474 5.703 5.008

Bonds of each atom but hydrogen, with their lengths:
C1: C2 2.882, H11 2.058, H12 2.059, H13 2.059
C2: C1 2.882, C3 2.882, C4 2.897, H14 2.066
C3: C2 2.882, H15 2.057, H16 2.059, H17 2.059
C4: C2 2.897, O5 2.640, O6 2.680, C7 2.889
O5: C4 2.640, H18 1.830
O6: C4 2.680, H19 1.814
C7: C4 2.889, C8 2.838, H20 2.055, H21 2.057
C8: C7 2.838, O9 2.285, O10 2.532
O9: C8 2.285
O10: C8 2.532, H22 1.826

Angles: C1–C2–C3 110°, C1–C2–C4 111°, C3–C2–C4 112°, C2–C4–O5 108°, C2–C4–O6 111°, C2–C4–C7 112°, O5–C4–O6 111°, O5–C4–C7 112°, O6–C4–C7 104°, C4–C7–C8 111°, C7–C8–O9 125°, C7–C8–O10 113°, O9–C8–O10 122°

C#C[C@](O)(CC1CC1)OC

Positions:
C1 0.854 -6.126 2.118
C2 0.940 -3.973 1.387
C3 0.926 -1.365 0.399
O4 2.167 0.140 2.201
C5 -1.787 -0.476 -0.049
C6 -1.916 2.230 -0.912
C7 -4.314 3.678 -0.507
C8 -2.013 4.332 1.025
O9 2.123 -1.228 -1.969
C10 4.676 -2.059 -1.974
H11 0.792 -8.018 2.786
H12 1.759 1.865 1.784
H13 -2.632 -1.724 -1.454
H14 -2.830 -0.707 1.715
H15 -0.894 2.638 -2.633
H16 -4.899 4.988 -1.955
H17 -5.837 2.717 0.454
H18 -1.055 6.082 0.602
H19 -2.025 3.804 2.997
H20 5.803 -0.993 -0.621
H21 4.790 -4.069 -1.527
H22 5.375 -1.734 -3.872

Bonds of each atom but hydrogen, with their lengths:
C1: C2 2.275, H11 2.007
C2: C1 2.275, C3 2.789
C3: C2 2.789, O4 2.656, C5 2.890, O9 2.657
O4: C3 2.656, H12 1.821
C5: C3 2.890, C6 2.843, H13 2.060, H14 2.062
C6: C5 2.843, C7 2.830, C8 2.860, H15 2.043
C7: C6 2.830, C8 2.841, H16 2.038, H17 2.041
C8: C6 2.860, C7 2.841, H18 2.039, H19 2.041
O9: C3 2.657, C10 2.685
C10: O9 2.685, H20 2.058, H21 2.062, H22 2.049

Angles: C1–C2–C3 177°, C2–C3–O4 107°, C2–C3–C5 110°, C2–C3–O9 111°, O4–C3–C5 112°, O4–C3–O9 111°, C5–C3–O9 106°, C3–C5–C6 112°, C5–C6–C7 119°, C5–C6–C8 120°, C7–C6–C8 60°, C6–C7–C8 61°, C6–C8–C7 60°, C3–O9–C10 114°

C=CC[C@@H]1C=C[C@@H](C(N)=O)C=C1

Positions:
C1 5.713 -2.886 -3.907
C2 3.682 -1.514 -4.485
C3 2.819 0.757 -3.042
C4 0.180 0.407 -1.851
C5 -0.755 2.864 -0.798
C6 -1.463 3.209 1.593
C7 -1.489 1.136 3.535
C8 -4.188 0.950 4.569
N9 -5.642 -0.888 3.530
O10 -4.957 2.401 6.175
C11 -0.479 -1.304 2.511
C12 0.225 -1.634 0.113
H13 6.249 -4.517 -5.014
H14 6.894 -2.401 -2.309
H15 2.537 -2.059 -6.097
H16 4.170 1.212 -1.552
H17 2.730 2.384 -4.312
H18 -1.089 -0.179 -3.383
H19 -0.808 4.452 -2.092
H20 -2.102 5.046 2.232
H21 -0.373 1.732 5.168
H22 -7.484 -0.928 3.977
H23 -4.999 -1.922 2.079
H24 -0.329 -2.866 3.828
H25 0.956 -3.453 -0.475

Bonds of each atom but hydrogen, with their lengths:
C1: C2 2.518, H13 2.043, H14 2.045
C2: C1 2.518, C3 2.826, H15 2.051
C3: C2 2.826, C4 2.916, H16 2.062, H17 2.066
C4: C3 2.916, C5 2.832, C12 2.833, H18 2.074
C5: C4 2.832, C6 2.517, H19 2.049
C6: C5 2.517, C7 2.841, H20 2.047
C7: C6 2.841, C8 2.896, C11 2.832, H21 2.066
C8: C7 2.896, N9 2.564, O10 2.297
N9: C8 2.564, H22 1.896, H23 1.894
O10: C8 2.297
C11: C7 2.832, C12 2.521, H24 2.049
C12: C4 2.833, C11 2.521, H25 2.047

Angles: C1–C2–C3 125°, C2–C3–C4 113°, C3–C4–C5 110°, C3–C4–C12 111°, C5–C4–C12 112°, C4–C5–C6 124°, C5–C6–C7 123°, C6–C7–C8 107°, C6–C7–C11 112°, C8–C7–C11 114°, C7–C8–N9 115°, C7–C8–O10 121°, N9–C8–O10 123°, C7–C11–C12 124°, C4–C12–C11 124°

C7 [C@@H]: H21, C8, C11 clockwise seen from C6